Deprotonation enthalpies, computed (gas phase, 298.15 K, machine-learned potential, ±2 kJ/mol):

**OB(O)CCOc1nsnc1Nc1nnn[nH]1**

| ion formed | atom | deprotonation enthalpy (kJ/mol) |
| --- | --- | --- |
| OB(O)CCOc1nsnc1Nc1nnn[n-]1 | N | 1331 |
| OB(O)CCOc1nsnc1[N-]c1nnn[nH]1 | N | 1350 |
| [O-]B(O)CCOc1nsnc1Nc1nnn[nH]1 | O | 1465 |

**OB(O)CNCc1ncon1**

| ion formed | atom | deprotonation enthalpy (kJ/mol) |
| --- | --- | --- |
| [O-]B(O)CNCc1ncon1 | O | 1508 |

**OB(O)COC1CCCSC1**

| ion formed | atom | deprotonation enthalpy (kJ/mol) |
| --- | --- | --- |
| [O-]B(O)COC1CCCSC1 | O | 1503 |